Bond dissociation enthalpy by substituent, calculated (isolated molecules, 298.15 K, machine-learned potential, ±0.02 eV):

substituent: molecule; product; bond dissociation enthalpy (eV)
dimethylphosphino: CP(C)c1ccnc(O)c1; CP(C)c1[c]cnc(O)c1 + [H]; 4.935
cyclobutyl: Oc1cc(C2CCC2)ccn1; Oc1cc(C2CCC2)[c]cn1 + [H]; 4.951
4-aminophenyl: Nc1ccc(-c2ccnc(O)c2)cc1; Nc1ccc(-c2[c]cnc(O)c2)cc1 + [H]; 4.956
aminomethyl: NCc1ccnc(O)c1; NCc1[c]cnc(O)c1 + [H]; 4.968
2-thienyl: Oc1cc(-c2cccs2)ccn1; Oc1cc(-c2cccs2)[c]cn1 + [H]; 4.972
methyl: Cc1ccnc(O)c1; Cc1[c]cnc(O)c1 + [H]; 4.972
H: 2-hydroxypyridine (Oc1ccccn1); Oc1cc[c]cn1 + [H]; 4.976
fluoromethyl: Oc1cc(CF)ccn1; Oc1cc(CF)[c]cn1 + [H]; 4.978
methylthio: CSc1ccnc(O)c1; CSc1[c]cnc(O)c1 + [H]; 4.978
carboxymethyl: O=C(O)Cc1ccnc(O)c1; O=C(O)Cc1[c]cnc(O)c1 + [H]; 4.982
allyl: C=CCc1ccnc(O)c1; C=CCc1[c]cnc(O)c1 + [H]; 4.985
benzyl: Oc1cc(Cc2ccccc2)ccn1; Oc1cc(Cc2ccccc2)[c]cn1 + [H]; 4.989
mercapto: Oc1cc(S)ccn1; Oc1cc(S)[c]cn1 + [H]; 4.990
2-oxopropyl: CC(=O)Cc1ccnc(O)c1; CC(=O)Cc1[c]cnc(O)c1 + [H]; 4.996
hydroxy: Oc1ccnc(O)c1; Oc1[c]cnc(O)c1 + [H]; 5.011
difluoromethyl: Oc1cc(C(F)F)ccn1; Oc1cc(C(F)F)[c]cn1 + [H]; 5.015
ethynyl: C#Cc1ccnc(O)c1; C#Cc1[c]cnc(O)c1 + [H]; 5.031
cyanomethyl: N#CCc1ccnc(O)c1; N#CCc1[c]cnc(O)c1 + [H]; 5.036
methylsulfonyl: CS(=O)(=O)c1ccnc(O)c1; CS(=O)(=O)c1[c]cnc(O)c1 + [H]; 5.049
fluoro: Oc1cc(F)ccn1; Oc1cc(F)[c]cn1 + [H]; 5.083